Tautomeric equilibria, computed (isolated molecules, 298.15 K, ±0.019 eV)

tautomer A: tautomer B | ΔH (A to B) (eV) | ΔG (A to B) (eV) | B at equilibrium (%)
CC#CC#CCCC(=O)O: CC#CC#CCC=C(O)O | 1.067 | 1.078 | <1
CC(=O)C#CCC(F)F: C=C(O)C#CCC(F)F | 0.417 | 0.440 | <1
CC(=O)C#CCN: C=C(O)C#CCN | 0.447 | 0.469 | <1
CC(=O)C#CCc1ccc(N)cc1: C=C(O)C#CCc1ccc(N)cc1 | 0.447 | 0.469 | <1